Enthalpies of isomers, calculated (isolated molecules, 298.15 K)

**C8H17NOS (±0.2 kcal/mol)**

isomer	enthalpy above the lowest of these (kcal/mol)
C[S@](=O)[C@@H]1CC[C@H](CN)CC1	2.2
C[S@](=O)[C@@H]1CC[C@@H](CN)CC1	0.0

**C8H7F3 (±0.2 kcal/mol)**

isomer	enthalpy above the lowest of these (kcal/mol)
C#CC/C=C\C=C/C(F)(F)F	4.8
C#CC/C=C/C=C\C(F)(F)F	2.9
C#CC/C=C\C=C\C(F)(F)F	2.4
C#CC/C=C/C=C/C(F)(F)F	0.0

**C7H7F3O2 (±0.2 kcal/mol)**

isomer	enthalpy above the lowest of these (kcal/mol)
CC(=O)/C=C\[C@H](C=O)C(F)(F)F	0.1
CC(=O)/C=C/[C@H](C=O)C(F)(F)F	0.0

**C8H8N2O2 (±0.2 kcal/mol)**

isomer	enthalpy above the lowest of these (kcal/mol)
O=C1N[C@H](O)[C@H]1c1ccncc1	0.5
O=C1N[C@H](O)[C@@H]1c1ccncc1	0.0

**C11H16O3 (±0.6 kcal/mol)**

isomer	enthalpy above the lowest of these (kcal/mol)
C=CC/C=C/CO[C@H](C=C)CC(=O)O	23.5
COC[C@](O)(Cc1ccccc1)OC	2.3
C=C[C@H](OC(=O)CCC(C)=O)C(=C)C	1.0
COc1ccc(CC(CO)CO)cc1	0.0

**C12H11N3OS2 (±0.3 kcal/mol)**

isomer	enthalpy above the lowest of these (kcal/mol)
O=C(N[C@H]1C[C@@H]1Sc1ccsc1)c1ccnnc1	2.0
O=C(N[C@H]1C[C@H]1Sc1ccsc1)c1ccnnc1	0.0

**C12H14O3 (±0.2 kcal/mol)**

isomer	enthalpy above the lowest of these (kcal/mol)
CC(=O)O[C@H](Cc1ccccc1)[C@@H]1CO1	0.1
CC(=O)O[C@H](Cc1ccccc1)[C@H]1CO1	0.0

**C14H13N3 (±0.7 kcal/mol)**

isomer	enthalpy above the lowest of these (kcal/mol)
CC(C)c1ncc(C#Cc2ccccn2)cn1	53.3
NCc1ccc2nc(-c3ccccc3)[nH]c2c1	2.9
Nc1ccc2nc(Cc3ccccc3)[nH]c2c1	0.0